Computed geometry and vibrations (gas phase, Å, at the energy minimum)

CC(=O)O[C@H](N)C(=O)O, C4H7NO4:

Harmonic vibrations (cm^-1): 72, 82, 98, 130, 216, 290, 347, 365, 408, 498, 543, 564, 620, 684, 748, 782, 834, 876, 922, 1024, 1070, 1077, 1134, 1221, 1235, 1274, 1369, 1408, 1415, 1435, 1480, 1487, 1658, 1795, 1863, 3068, 3107, 3146, 3184, 3526, 3624, 3653
Zero-point energy: 3.368 eV
Entropy at 298.15 K (vibrations below 60 cm^-1 counted as 60): 394.8 J/(mol K)
Rotational constants (GHz): 2.768, 1.296, 1.117

16
CC(=O)O[C@H](N)C(=O)O
N -0.799 1.772 0.406
O 0.401 -1.184 1.955
H -0.051 -1.595 -2.663
H 0.823 -2.521 -1.449
O 1.416 0.293 -0.574
H -1.921 0.138 0.953
H 1.718 -1.396 -2.493
C 0.582 -0.491 -0.951
C 0.010 -0.064 1.813
C 0.784 -1.565 -1.969
O -0.682 -0.496 -0.472
H 0.073 1.986 -0.060
C -0.901 0.365 0.648
H -0.123 1.726 2.305
O 0.243 0.914 2.692
H -1.573 2.116 -0.142

CC(=O)O[C@H](NC(C)(C)C)C(=O)O, C8H15NO4:

Harmonic vibrations (cm^-1): 24, 48, 64, 77, 89, 98, 128, 193, 223, 230, 263, 287, 294, 310, 339, 367, 379, 435, 464, 484, 544, 583, 605, 636, 674, 709, 753, 799, 911, 932, 948, 961, 964, 984, 992, 1043, 1056, 1063, 1072, 1176, 1208, 1255, 1268, 1284, 1292, 1318, 1355, 1404, 1405, 1411, 1430, 1439, 1481, 1482, 1486, 1488, 1493, 1499, 1510, 1523, 1533, 1793, 1832, 3032, 3034, 3041, 3065, 3108, 3110, 3115, 3120, 3126, 3131, 3136, 3143, 3180, 3539, 3775
Zero-point energy: 6.388 eV
Entropy at 298.15 K (vibrations below 60 cm^-1 counted as 60): 512.7 J/(mol K)
Rotational constants (GHz): 1.068, 0.570, 0.449

28
CC(=O)O[C@H](NC(C)(C)C)C(=O)O
O -1.396 0.472 2.848
C -0.558 0.988 2.160
O -1.512 0.218 0.085
H 0.153 1.453 0.194
O 0.290 1.933 2.582
H 2.790 -2.376 -1.007
H 3.065 0.433 0.217
H -3.548 0.045 -1.394
C 2.145 -2.101 -0.174
C -3.718 0.722 -0.560
C 0.572 -0.949 -1.729
C 2.457 0.314 -0.677
H 0.084 2.093 3.511
H -0.187 -1.718 -1.587
H 1.427 -2.910 -0.024
H 0.192 -1.310 1.114
H 1.201 -1.233 -2.573
H -4.239 0.170 0.221
C 1.427 -0.791 -0.471
H 3.105 0.066 -1.517
C -2.419 1.211 -0.001
H 0.066 -0.018 -1.984
N 0.641 -0.485 0.737
H -4.320 1.570 -0.866
H 1.983 1.270 -0.901
O -2.186 2.338 0.357
C -0.268 0.598 0.716
H 2.754 -2.005 0.724

CC(=O)O[C@H](NC=O)C(=O)O, C5H7NO5:

Harmonic vibrations (cm^-1): 35, 58, 80, 98, 110, 148, 172, 225, 285, 335, 390, 489, 500, 535, 553, 615, 626, 696, 759, 778, 878, 982, 1027, 1036, 1067, 1076, 1108, 1183, 1225, 1283, 1313, 1397, 1410, 1419, 1423, 1480, 1486, 1541, 1774, 1798, 1836, 3021, 3069, 3118, 3145, 3186, 3640, 3774
Zero-point energy: 3.607 eV
Entropy at 298.15 K (vibrations below 60 cm^-1 counted as 60): 446.5 J/(mol K)
Rotational constants (GHz): 1.367, 0.962, 0.691

18
CC(=O)O[C@H](NC=O)C(=O)O
O 2.401 -0.618 -1.167
H -1.261 -2.918 -1.775
O 0.670 -0.403 1.574
H -0.282 0.494 -1.841
C -0.950 1.184 2.394
C -0.188 0.416 1.363
H 0.341 -1.979 -0.432
C 1.605 0.224 -0.861
H -2.012 0.974 2.290
H 2.889 1.520 -0.504
O 1.925 1.474 -0.499
O -1.843 -1.137 -2.556
O -0.578 0.750 0.115
C -1.171 -1.825 -1.822
C 0.093 0.035 -0.928
N -0.229 -1.343 -0.963
H -0.605 0.903 3.382
H -0.805 2.250 2.230

CC(=O)O[C@H](NCl)C(=O)O, C4H6ClNO4:

Harmonic vibrations (cm^-1): 49, 67, 74, 99, 105, 142, 205, 253, 314, 357, 406, 545, 576, 601, 637, 682, 706, 794, 867, 962, 980, 1012, 1072, 1074, 1177, 1192, 1275, 1297, 1346, 1412, 1435, 1447, 1480, 1487, 1804, 1831, 3068, 3140, 3145, 3185, 3500, 3769
Zero-point energy: 3.073 eV
Entropy at 298.15 K (vibrations below 60 cm^-1 counted as 60): 438.7 J/(mol K)
Rotational constants (GHz): 1.305, 0.919, 0.625

16
CC(=O)O[C@H](NCl)C(=O)O
H 0.250 1.710 0.346
N -0.542 1.603 -1.567
O 2.403 1.253 -0.717
C 0.072 0.976 -0.435
H -2.163 -1.486 1.666
C -0.246 -0.735 1.120
H -0.833 0.883 -2.223
C 1.396 0.409 -0.945
Cl -2.005 2.413 -1.107
C -1.145 -1.848 1.552
O 1.488 -0.638 -1.523
H -0.779 -2.265 2.483
H -1.147 -2.615 0.779
H 3.197 0.852 -1.093
O -0.754 -0.079 0.050
O 0.808 -0.432 1.615

CC(=O)O[C@H](NOc1ccccc1)C(=O)O, C10H11NO5:

Harmonic vibrations (cm^-1): 21, 28, 40, 61, 73, 88, 106, 134, 170, 204, 267, 297, 354, 392, 417, 430, 490, 511, 539, 573, 592, 606, 621, 640, 682, 701, 755, 763, 807, 838, 874, 910, 951, 960, 981, 997, 998, 1017, 1042, 1046, 1072, 1098, 1121, 1148, 1170, 1178, 1190, 1245, 1274, 1312, 1330, 1349, 1372, 1405, 1414, 1480, 1482, 1486, 1495, 1528, 1645, 1648, 1812, 1852, 3067, 3086, 3144, 3184, 3185, 3192, 3204, 3212, 3242, 3511, 3777
Zero-point energy: 5.634 eV
Entropy at 298.15 K (vibrations below 60 cm^-1 counted as 60): 524.3 J/(mol K)
Rotational constants (GHz): 0.847, 0.352, 0.292

27
CC(=O)O[C@H](NOc1ccccc1)C(=O)O
C -0.861 -1.488 -1.234
O 0.296 1.552 -0.291
H 2.181 1.730 -1.126
C 1.620 1.097 -0.436
O 1.821 1.483 1.956
H -2.031 -3.714 1.708
H -1.366 4.330 0.110
H -3.499 -3.403 -0.268
H -0.527 -0.859 -2.042
N 1.556 -0.222 -1.007
H 0.182 -2.597 1.794
H -1.923 2.731 -0.469
C 0.174 2.894 -0.128
C -0.469 -2.477 0.940
C -0.056 -1.678 -0.121
O 1.198 -1.123 0.041
C -2.533 -2.921 -0.226
H -1.450 2.938 1.212
H 3.976 0.709 1.674
C -2.102 -2.120 -1.274
H -2.735 -1.975 -2.139
H 2.501 -0.509 -1.239
C 2.313 1.126 0.928
O 3.579 0.689 0.795
C -1.708 -3.096 0.882
O 1.102 3.649 -0.233
C -1.240 3.257 0.192

CC(=O)O[C@H](NS)C(=O)O, C4H7NO4S:

Harmonic vibrations (cm^-1): 46, 52, 66, 88, 109, 147, 198, 263, 321, 347, 403, 490, 545, 573, 607, 643, 645, 687, 774, 831, 921, 983, 1016, 1020, 1058, 1075, 1146, 1182, 1282, 1306, 1367, 1389, 1416, 1478, 1480, 1486, 1792, 1843, 2608, 3068, 3089, 3143, 3185, 3574, 3772
Zero-point energy: 3.318 eV
Entropy at 298.15 K (vibrations below 60 cm^-1 counted as 60): 443.9 J/(mol K)
Rotational constants (GHz): 1.536, 0.843, 0.681

17
CC(=O)O[C@H](NS)C(=O)O
O -0.208 0.574 -0.049
N 0.643 -1.651 0.250
C 0.084 -0.696 -0.646
H -0.669 2.232 1.946
H -0.038 -1.964 0.927
O 1.363 0.695 -2.162
C 1.025 -0.396 -1.807
C -1.273 0.566 0.781
H 1.958 -1.280 -3.149
H -2.419 1.909 1.953
H 1.896 -0.180 1.598
S 2.161 -1.311 0.915
H -0.843 -1.113 -1.040
H -1.625 2.649 0.534
O -1.912 -0.427 1.024
C -1.524 1.930 1.343
O 1.380 -1.535 -2.419